**Heats of reaction, calculated (isolated molecules, 298.15 K, ±2 kJ/mol)**

reaction: reaction enthalpy (kJ/mol)
FCCc1cccs1 + ClCl (chlorine) = FCC(Cl)c1cccs1 + Cl (hydrogen chloride): -116.0
FCCc1cccs1 + C (methane) = CCc1cccs1 (2-ethylthiophene) + CF (fluoromethane): 24.0
FCCc1cccs1 + ClCl (chlorine) = FCCc1ccc(Cl)s1 + Cl (hydrogen chloride): -105.4
FCCc1cccs1 + O[N+](=O)[O-] (nitric acid) = O=[N+]([O-])c1ccc(CCF)s1 + O (water): -111.0
C=COC(F)(F)F + O (water) = CC(O)OC(F)(F)F: -81.1
C=COC(F)(F)F + O (water) = OCCOC(F)(F)F: -40.5
C=COC(F)(F)F + Br (hydrogen bromide) = CC(Br)OC(F)(F)F: -72.7
C=COC(F)(F)F + C=CC=C (1,3-butadiene) = FC(F)(F)OC1CC=CCC1: -177.5